Computed tautomers (gas phase, 298.15 K, ±3 kJ/mol)

tautomer A: tautomer B | ΔH (A to B) (kJ/mol) | ΔG (A to B) (kJ/mol)
CC(=O)OC1CC(C(=O)O)CCC1=O: C=C(O)OC1CC(C(=O)O)CC=C1O | 150 | 150
CC(=O)OC1CC(C(=O)O)CCC1=O: C=C(O)OC1=C(O)CCC(C(=O)O)C1 | 133 | 137
CC(=O)OC1CC(C(=O)O)CCC1=O: CC(=O)OC1CC(=C(O)O)CC=C1O | 134 | 133
CC(=O)OC1CC(C(=O)O)CCC1=O: C=C(O)OC1CC(=C(O)O)CCC1=O | 216 | 215
CC(=O)OC1CC(C(C)=O)CCC1=O: CC(=O)OC1=C(O)CCC(C(C)=O)C1 | 36 | 33
CC(=O)OC1CC(C(C)=O)CCC1=O: CC(=O)OC1CC(C(C)=O)CC=C1O | 25 | 24
CC(=O)OC1CC(C(C)=O)CCC1=O: CC(=O)OC1CC(=C(C)O)CCC1=O | 43 | 41
CC(=O)OC1CC(C(C)=O)CCC1=O: C=C(O)OC1=C(O)CCC(C(=C)O)C1 | 185 | 187